## Electron affinities of radicals, computed (isolated molecules, 298.15 K, ±2 kJ/mol)

radical: anion | electron affinity (kJ/mol)
- [CH2]S(=O)(=O)C(N)C(=O)NCCc1ccccc1: [CH2-]S(=O)(=O)C(N)C(=O)NCCc1ccccc1 | 270.4
- CS(=O)(=O)[C](N)C(=O)NCCc1ccccc1: CS(=O)(=O)[C-](N)C(=O)NCCc1ccccc1 | 202.1
- CS(=O)(=O)C(N)C(=O)[N]CCc1ccccc1: CS(=O)(=O)C(N)C(=O)[N-]CCc1ccccc1 | 351.2
- [C]#CCC1C=C(O)C1: [C-]#CCC1C=C(O)C1 | 281.3
- C#CCC1C=C([O])C1: C#CCC1C=C([O-])C1 | 199.9
- [CH2]C(=O)Oc1cc(C(F)(F)F)cc(CC)n1: [CH2-]C(=O)Oc1cc(C(F)(F)F)cc(CC)n1 | 245.3
- CCc1ccc2nc(C([NH])=O)[nH]c2c1: CCc1ccc2nc(C([NH-])=O)[nH]c2c1 | 323.3
- CCc1ccc2c(c1)[N]C(C(N)=O)=N2: CCc1ccc2nc(C(N)=O)[n-]c2c1 | 335.9
- CC(C)(C)C=C=C[O]: CC(C)(C)C=C=C[O-] | 186.3
- COC(=O)c1nc(C=N[O])cs1: COC(=O)c1nc(C=N[O-])cs1 | 210.5
- [C]#CCCC(O)(S)C#N: [C-]#CCCC(O)(S)C#N | 369.0
- C#CCCC([O])(S)C#N: C#CCCC([O-])(S)C#N | 351.9
- C#CCCC(O)([S])C#N: C#CCCC(O)([S-])C#N | 327.6